**Isomers (computed, isolated molecules, 298.15 K)**

C11H14O (±0.9 kJ/mol)

| isomer | enthalpy above the lowest of these (kJ/mol) |
| --- | --- |
| C#C/C(=C\C=C)C(=O)C(C)(C)C | 0 |
| C#C/C(=C/C=C)C(=O)C(C)(C)C | 10 |

C8H7N5O4S (±3 kJ/mol)

| isomer | enthalpy above the lowest of these (kJ/mol) |
| --- | --- |
| NS(=O)(=O)c1ncoc1C(=O)Nc1cncnc1 | 0 |
| COc1nc(C(=O)N(C(C)=O)c2ncns2)no1 | 61 |
| O=S(=O)(c1nccnn1)c1nc(O)cnc1CO | 193 |
| N#Cc1nnc(CC(=O)N2CC[C@H]([N+](=O)[O-])O2)s1 | 443 |

C14H18N8O2 (±4 kJ/mol)

| isomer | enthalpy above the lowest of these (kJ/mol) |
| --- | --- |
| CNc1cc(CNc2nnc3c(n2)NCCC3)nc(C(=O)OC)n1 | 0 |
| CN[C@](C/N=N/c1ccccc1C(N)=O)(NC(C)=O)n1ccnn1 | 106 |
| CCN(C)c1nn(C#N)c(NC)c1C(=O)Nc1cncc(CO)n1 | 111 |

C3H5FO2 (±0.7 kJ/mol)

| isomer | enthalpy above the lowest of these (kJ/mol) |
| --- | --- |
| OC/C(O)=C/F | 0 |
| OC/C(O)=C\F | 10 |

C12H18NOP (±3 kJ/mol)

| isomer | enthalpy above the lowest of these (kJ/mol) |
| --- | --- |
| CN(CP(C)C)C(=O)Cc1ccccc1 | 0 |
| CP(C)[C@H](CC=O)Cc1ccc(N)cc1 | 29 |

C14H25NS3 (±1.2 kJ/mol)

| isomer | enthalpy above the lowest of these (kJ/mol) |
| --- | --- |
| C1CSC[C@H](SC[C@@]23CCNC[C@H]2CCCS3)C1 | 0 |
| C1CSC[C@H](SC[C@]23CCNC[C@H]2CCCS3)C1 | 2 |
| C1CSC[C@H](SC[C@]23CCNC[C@@H]2CCCS3)C1 | 26 |
| C1CSC[C@H](SC[C@@]23CCNC[C@@H]2CCCS3)C1 | 40 |